Geometry (computed, gas phase, Å, at the energy minimum):

22
C7H9N5O
H 1.507 0.402 -0.417
H 0.672 0.424 -2.778
N 0.533 -2.500 2.055
H 1.957 -1.253 1.276
C -0.398 1.370 -0.405
N -1.225 -1.343 0.269
C 0.367 -0.357 -2.084
H -1.437 1.101 -0.608
C -0.013 2.457 -1.326
H 1.009 -1.222 -2.239
H -0.967 2.583 1.104
C 0.039 -0.947 0.312
H 1.200 1.825 2.065
N 0.282 3.313 -2.045
H -2.566 -2.659 1.136
H -0.659 -0.648 -2.305
C 0.475 0.131 -0.641
N -0.739 -2.895 2.018
C -1.544 -2.308 1.138
O 0.950 2.293 1.264
C 0.917 -1.546 1.218
N -0.360 1.778 0.994
SMILES: C[C@H](c1cnncn1)[C@H](C#N)NO

22
C7H9N5O
H 2.035 1.133 1.106
H -0.726 -2.844 -2.489
C -1.900 -0.332 -0.096
H 0.465 2.962 0.267
N -0.213 0.441 3.199
C -1.048 -2.087 -1.789
H 2.305 -1.206 1.559
C -0.296 2.215 0.045
N -2.726 -1.304 -0.465
N -0.167 -1.135 -1.468
H 1.064 0.956 -1.037
N -2.292 -2.208 -1.341
O 2.556 -0.936 -0.342
H -2.297 0.370 0.622
C 0.427 0.422 2.236
H 1.974 -1.278 -1.035
C 1.215 0.416 0.996
C -0.601 -0.224 -0.602
C 0.361 0.865 -0.210
N 1.691 -0.954 0.793
H -0.843 2.543 -0.837
H -0.984 2.184 0.888
SMILES: C[C@H](c1cnncn1)[C@@H](C#N)NO

16
C4H7F3OSi
H 0.588 2.484 -1.728
H -0.410 1.619 1.840
C 0.293 -0.098 -0.797
H -1.904 0.808 1.384
C -0.161 0.032 0.451
H -1.130 1.928 0.253
Si 0.008 1.181 -2.111
C -0.947 1.167 1.007
F 0.725 -2.685 2.432
H 0.650 0.714 -3.353
H -1.433 1.384 -2.359
C 0.713 -2.031 1.284
O 0.021 -0.891 1.482
F 0.157 -2.817 0.364
H 0.855 -0.982 -1.066
F 1.974 -1.812 0.917
SMILES: C/C(=C\[SiH3])OC(F)(F)F

19
C8H8BrNO
H -0.436 3.645 0.527
H 0.100 3.247 2.164
H -1.437 -1.071 0.988
H 1.764 0.345 -1.492
O -1.690 0.953 1.778
C 0.134 -0.214 -0.191
C -0.458 -2.540 -0.247
C -0.694 3.100 1.433
N -0.001 1.112 0.249
H 0.629 1.771 -0.172
Br 2.669 -2.048 -2.902
H -1.082 -3.350 0.103
H 0.685 -3.796 -1.579
C 1.314 -1.743 -1.621
C 1.134 -0.459 -1.137
H -1.619 3.489 1.845
C -0.669 -1.262 0.259
C -0.869 1.621 1.184
C 0.528 -2.802 -1.189
SMILES: CC(=O)Nc1cccc(Br)c1

25
C6H15NO2Si
C 0.418 0.461 -0.690
H 3.066 -1.107 0.240
C -0.994 1.048 -0.787
H 0.655 -0.046 -1.631
H 0.054 0.908 2.506
Si 0.660 -0.740 0.748
H 1.137 1.278 -0.590
H -0.075 -0.742 3.108
C -0.260 -0.104 2.242
N -1.974 -0.017 -0.884
H 2.712 -1.488 1.923
C -1.038 2.006 -1.963
H -1.335 -0.093 2.057
H 0.327 -3.160 1.112
C 0.086 -2.460 0.310
C 2.495 -0.788 1.114
O -1.503 1.759 -3.045
H -1.834 -0.512 -1.758
O -0.452 3.186 -1.673
H 0.573 -2.820 -0.598
H -1.198 1.628 0.115
H -0.484 3.712 -2.481
H -2.907 0.372 -0.939
H -0.991 -2.476 0.149
H 2.865 0.193 1.414
SMILES: C[Si](C)(C)C[C@H](N)C(=O)O

30
C13H13ClO2S
H -0.945 -1.925 1.990
C -0.606 0.196 1.906
C -2.409 -0.040 0.191
H 2.375 -0.437 -2.087
C -0.314 -0.342 -2.132
H 2.157 -1.785 -3.167
H -0.810 1.361 0.132
C -0.313 -1.167 3.885
H -2.719 -1.018 0.540
S 0.163 -0.741 -0.496
O 4.116 -0.289 -3.959
H 4.575 0.171 -4.673
C -0.210 1.314 2.635
Cl 0.508 -0.183 6.262
C 2.803 -0.031 -4.126
C 0.526 -0.380 -3.172
H -0.167 2.281 2.152
H -0.344 -2.126 4.380
C -3.271 0.754 -0.441
H -1.362 -0.108 -2.274
C 0.078 -0.036 4.591
H 0.141 -0.166 -4.159
O 2.386 0.651 -5.024
C 0.132 1.207 3.979
C -0.653 -1.044 2.545
C 1.978 -0.710 -3.067
H 0.440 2.074 4.544
H -2.974 1.732 -0.798
H -4.294 0.451 -0.609
C -0.985 0.334 0.453
SMILES: C=C[C@H](S/C=C\CC(=O)O)c1ccc(Cl)cc1